Conformers, calculated (isolated molecules, atoms numbered as in the SMILES, hydrogens last, machine-learned potential, ±0.4 kJ/mol)

**N#CC[C@@H]1C=CCC[C@H]1Br**

conformer: shape, ΔE (kJ/mol)
1: C2-C3-C4-C5 62°, 0.0
2: C2-C3-C4-C5 -61°, 1.2
3: C2-C3-C4-C5 -174°, 6.1
4: C2-C3-C4-C5 63°, 8.5
5: C2-C3-C4-C5 -153°, 15.6

**N#CC[C@@H]1C=CCC[C@@H]1C1CC1**

1: C2-C3-C4-C5 -174°; C8-C9-C10-C11 143°, 0.0
2: C2-C3-C4-C5 -62°; C8-C9-C10-C11 144°, 3.1
3: C2-C3-C4-C5 -56°; C8-C9-C10-C11 161°, 3.4
4: C2-C3-C4-C5 65°; C8-C9-C10-C11 159°, 4.6
5: C2-C3-C4-C5 50°; C8-C9-C10-C11 144°, 6.7